## Reaction thermochemistry (computed, gas phase, 298.15 K, machine-learned potential, ±3 kJ/mol)

reaction: heat of reaction (kJ/mol)
- allylcyclohexane, C=CCC1CCCCC1 + water, O ⇌ CC(O)CC1CCCCC1: -55.9
- allylcyclohexane, C=CCC1CCCCC1 + hydrogen bromide, Br ⇌ BrCCCC1CCCCC1: -76.4
- allylcyclohexane, C=CCC1CCCCC1 + bromine, BrBr ⇌ BrCC(Br)CC1CCCCC1: -126.0
- allylcyclohexane, C=CCC1CCCCC1 + methane, C ⇌ propene, C=CC + methylcyclohexane, CC1CCCCC1: 3.3
- CC#CC1CCC(CCO)CC1 + methane, C ⇌ CC#CC1CCC(CC)CC1 + methanol, CO: 23.7
- CC#CC1CCC(CCO)CC1 + chlorine, ClCl ⇌ CC#CC1CCC(CCO)C(Cl)C1 + hydrogen chloride, Cl: -135.1
- CC#CC1CCC(CCO)CC1 + hydrogen, [H][H] ⇌ CC=CC1CCC(CCO)CC1: -158.6
- CC#CC1CCC(CCO)CC1 + methane, C ⇌ propyne, C#CC + CC1CCC(CCO)CC1: 23.8
- CC#CC1CCC(S)CC1 + chlorine, ClCl ⇌ CC#CC1CCC(S)(Cl)CC1 + hydrogen chloride, Cl: -126.8
- CC#CC1CCC(S)CC1 + methane, C ⇌ propyne, C#CC + CC1CCC(S)CC1: 23.1
- CC#CC1CCC(S)CC1 + chlorine, ClCl ⇌ CC#CC1CCC(S)CC1Cl + hydrogen chloride, Cl: -129.1
- CC#CC1CCC(S)CC1 + hydrogen, [H][H] ⇌ CC=CC1CCC(S)CC1: -161.6